One bond to hydrogen stretched or pressed, calculated positions (Å) and forces (eV/Å, ±0.009). Atoms in the order of the SMILES, hydrogens last

| molecule | bond | relaxed length (Å) | length (Å) | force on H, away from its neighbour (eV/Å) | energy above the relaxed shape (eV) |
| --- | --- | --- | --- | --- | --- |
| CC(C)(C)BC[Si](C)(C)C | C3–H16 | 1.091 | 1.200 | -2.586 | 0.156 |

CC(C)(C)BC[Si](C)(C)C:

atom x y z Fx Fy Fz
C1 -0.032 2.358 -0.566 0.032 -0.004 0.016
C2 -1.258 1.541 -0.164 0.042 -0.003 -0.113
C3 -2.447 1.969 -1.044 0.426 -0.382 -2.195
C4 -1.613 1.834 1.297 -0.033 0.033 -0.001
B5 -1.135 -0.011 -0.409 0.001 -0.035 -0.024
C6 0.009 -0.720 -1.158 0.000 0.006 0.017
Si7 1.176 -1.567 0.068 0.007 0.016 0.003
C8 2.510 -2.434 -0.910 0.002 0.014 0.015
C9 0.221 -2.814 1.077 -0.007 -0.023 0.007
C10 1.971 -0.319 1.210 -0.008 -0.002 -0.005
H11 0.842 2.092 0.030 -0.017 0.001 -0.002
H12 0.221 2.210 -1.616 -0.013 -0.001 0.003
H13 -0.220 3.425 -0.419 0.001 0.005 -0.001
H14 -2.626 3.041 -0.922 0.026 -0.025 -0.102
H15 -3.361 1.441 -0.767 0.017 -0.025 -0.095
H16 -2.235 1.768 -2.208 -0.472 0.434 2.505
H17 -1.804 2.902 1.434 -0.001 -0.005 0.004
H18 -2.505 1.288 1.604 -0.006 -0.006 0.005
H19 -0.800 1.558 1.973 0.003 -0.003 -0.013
H20 -2.025 -0.684 0.036 -0.001 0.007 0.002
H21 0.627 -0.071 -1.782 -0.001 0.006 -0.003
H22 -0.353 -1.564 -1.753 -0.008 -0.003 -0.006
H23 2.084 -3.184 -1.577 -0.001 -0.010 -0.008
H24 3.073 -1.725 -1.519 -0.002 -0.001 -0.003
H25 3.215 -2.936 -0.245 -0.001 -0.005 -0.002
H26 0.890 -3.385 1.723 -0.003 0.008 -0.008
H27 -0.305 -3.522 0.434 0.009 0.007 0.004
H28 -0.523 -2.329 1.709 0.000 0.004 -0.001
H29 2.545 0.422 0.652 0.005 0.007 -0.006
H30 2.654 -0.817 1.900 0.004 -0.006 0.007
H31 1.229 0.214 1.806 -0.003 -0.003 0.001